**Conformers, computed (gas phase, atoms numbered as in the SMILES, hydrogens last, from a machine-learned potential, ±0.4 kJ/mol)**

C=CCC1CCC1 (allylcyclobutane):

conformer  shape                                energy above the lowest (kJ/mol)
1          C1-C2-C3-C4 116°; C2-C3-C4-C5 -174°  0.0
2          C1-C2-C3-C4 119°; C2-C3-C4-C5 171°   0.6
3          C1-C2-C3-C4 -3°; C2-C3-C4-C5 -176°   1.7
4          C1-C2-C3-C4 -118°; C2-C3-C4-C5 -73°  4.1
5          C1-C2-C3-C4 -114°; C2-C3-C4-C5 -50°  6.4

19
C=CCC1CCC1 conformer 1, 0.0 kJ/mol
C 1.9309 2.2295 -0.4933
C 1.8722 0.8988 -0.4679
C 1.1393 0.0983 0.5618
C -0.0061 -0.6897 -0.0474
C -0.9574 -1.4717 0.8856
C -2.1232 -1.0673 -0.0430
C -1.2374 0.0819 -0.5725
H 2.4573 2.7558 -1.2764
H 1.4550 2.8255 0.2746
H 2.3596 0.3357 -1.2579
H 1.8290 -0.5950 1.0528
H 0.7465 0.7658 1.3332
H 0.3699 -1.3547 -0.8291
H -0.7654 -2.5310 1.0439
H -1.0359 -0.9749 1.8537
H -2.2937 -1.8199 -0.8112
H -3.0736 -0.8073 0.4167
H -1.2808 0.3260 -1.6313
H -1.3863 0.9942 0.0075

19
C=CCC1CCC1 conformer 2, 0.6 kJ/mol
C 0.3436 2.8391 -1.4530
C 0.0071 1.5534 -1.3608
C 0.8218 0.5091 -0.6647
C 0.0736 -0.1250 0.4934
C 0.6888 -1.3580 1.1919
C -0.7370 -1.9347 1.3284
C -1.1747 -0.9870 0.1904
H -0.2888 3.5540 -1.9591
H 1.2676 3.2067 -1.0254
H -0.9280 1.2207 -1.8004
H 1.0830 -0.2828 -1.3745
H 1.7581 0.9483 -0.3121
H -0.1783 0.6359 1.2352
H 1.2722 -1.1982 2.0961
H 1.2802 -1.9393 0.4829
H -0.8705 -3.0037 1.1815
H -1.1894 -1.6471 2.2761
H -2.1546 -0.5195 0.2563
H -1.0746 -1.4721 -0.7823

19
C=CCC1CCC1 conformer 3, 1.7 kJ/mol
C 2.4535 -0.2019 -0.9583
C 2.2268 -0.2096 0.3550
C 0.8859 -0.3385 1.0146
C -0.3001 -0.3923 0.0793
C -1.7135 -0.4271 0.7041
C -2.1982 0.4806 -0.4471
C -0.7274 0.8890 -0.6765
H 3.4568 -0.1110 -1.3481
H 1.6506 -0.2861 -1.6769
H 3.0742 -0.1193 1.0264
H 0.8919 -1.2336 1.6461
H 0.7522 0.5025 1.7037
H -0.1937 -1.2195 -0.6262
H -2.1914 -1.3959 0.8346
H -1.7237 0.1069 1.6554
H -2.5772 -0.1094 -1.2802
H -2.9151 1.2635 -0.2120
H -0.3852 1.0275 -1.6996
H -0.4664 1.7741 -0.0944

19
C=CCC1CCC1 conformer 4, 4.1 kJ/mol
C -0.1574 0.3761 3.1431
C -0.1555 0.7254 1.8574
C -0.6534 -0.1431 0.7457
C 0.4397 -0.4907 -0.2582
C 0.8413 0.6935 -1.1743
C -0.1124 0.1400 -2.2572
C -0.1075 -1.2143 -1.5125
H 0.2289 1.0340 3.9079
H -0.5500 -0.5810 3.4617
H 0.2487 1.6925 1.5769
H -1.4671 0.3648 0.2167
H -1.0685 -1.0637 1.1625
H 1.2602 -0.9870 0.2598
H 1.8827 0.6255 -1.4845
H 0.6518 1.6993 -0.8018
H -1.0889 0.6192 -2.2253
H 0.2437 0.1447 -3.2844
H -1.0594 -1.7323 -1.4000
H 0.6230 -1.9029 -1.9335

C=CC/C=C\C(=C)C:

conformer  shape                                                 energy above the lowest (kJ/mol)
1          C1-C2-C3-C4 -11°; C2-C3-C4-C5 104°; C4-C5-C6-C7 -45°  0.0
2          C1-C2-C3-C4 12°; C2-C3-C4-C5 -94°; C4-C5-C6-C7 179°   1.4
3          C1-C2-C3-C4 118°; C2-C3-C4-C5 109°; C4-C5-C6-C7 -48°  2.4
4          C1-C2-C3-C4 116°; C2-C3-C4-C5 132°; C4-C5-C6-C7 46°   3.1
5          C1-C2-C3-C4 115°; C2-C3-C4-C5 106°; C4-C5-C6-C7 177°  3.6

C=CC/C=C\C(C)C:

conformer  shape                                                   energy above the lowest (kJ/mol)
1          C1-C2-C3-C4 11°; C2-C3-C4-C5 -104°; C4-C5-C6-C7 123°    0.0
2          C1-C2-C3-C4 -116°; C2-C3-C4-C5 -109°; C4-C5-C6-C7 123°  0.8
3          C1-C2-C3-C4 121°; C2-C3-C4-C5 -89°; C4-C5-C6-C7 111°    1.9
4          C1-C2-C3-C4 121°; C2-C3-C4-C5 -97°; C4-C5-C6-C7 121°    2.1

C=CC/C=C\C=O:

conformer  shape                                                  energy above the lowest (kJ/mol)
1          C1-C2-C3-C4 13°; C2-C3-C4-C5 -106°; C4-C5-C6-O7 179°   0.0
2          C1-C2-C3-C4 115°; C2-C3-C4-C5 111°; C4-C5-C6-O7 -180°  0.1
3          C1-C2-C3-C4 114°; C2-C3-C4-C5 90°; C4-C5-C6-O7 -16°    2.8
4          C1-C2-C3-C4 -115°; C2-C3-C4-C5 104°; C4-C5-C6-O7 -11°  5.4

15
C=CC/C=C\C=O conformer 1, 0.0 kJ/mol
C -0.0610 2.0701 -0.6332
C 0.3650 1.0567 -1.3846
C 0.1452 -0.4023 -1.0836
C -0.8717 -0.6414 -0.0116
C -0.6462 -1.0223 1.2540
C 0.6831 -1.2541 1.8314
O 0.8483 -1.5845 2.9870
H 0.1468 3.0921 -0.9137
H -0.6191 1.9070 0.2784
H 0.9281 1.2660 -2.2867
H -0.2001 -0.8930 -1.9973
H 1.1025 -0.8652 -0.8432
H -1.8999 -0.4613 -0.3059
H -1.4725 -1.1639 1.9383
H 1.5516 -1.1038 1.1709

15
C=CC/C=C\C=O conformer 2, 0.1 kJ/mol
C 1.8262 -2.0060 0.6151
C 1.2213 -1.0072 -0.0241
C -0.2567 -0.7392 0.0310
C -0.5242 0.5709 0.7143
C -0.9987 1.7011 0.1695
C -1.3768 1.8646 -1.2384
O -1.7950 2.9113 -1.6877
H 2.8948 -2.1479 0.5498
H 1.2652 -2.7100 1.2159
H 1.8093 -0.3140 -0.6155
H -0.6729 -0.7532 -0.9749
H -0.7408 -1.5376 0.5965
H -0.2640 0.5909 1.7671
H -1.1227 2.5869 0.7788
H -1.2650 0.9892 -1.8974

15
C=CC/C=C\C=O conformer 3, 2.8 kJ/mol
C -1.9933 -1.5267 -0.9132
C -0.7967 -0.9837 -0.6983
C -0.5590 0.4927 -0.5442
C -0.1017 0.8055 0.8503
C 1.1650 0.8364 1.2938
C 2.3554 0.5850 0.4659
O 2.3473 0.0629 -0.6303
H -2.1150 -2.5952 -1.0154
H -2.8810 -0.9136 -1.0004
H 0.0831 -1.6100 -0.6145
H -1.4863 1.0292 -0.7458
H 0.1981 0.8072 -1.2606
H -0.8850 1.0087 1.5718
H 1.3576 1.0949 2.3274
H 3.3115 0.9066 0.9133

15
C=CC/C=C\C=O conformer 4, 5.4 kJ/mol
C -0.8322 -0.0126 2.2081
C -0.8325 0.8537 1.1974
C -0.9631 0.4471 -0.2456
C 0.2903 0.7845 -0.9954
C 1.2563 -0.0637 -1.3809
C 1.2797 -1.5194 -1.1500
O 0.5358 -2.1369 -0.4165
H -0.7307 0.3226 3.2300
H -0.9285 -1.0751 2.0309
H -0.7167 1.9135 1.3980
H -1.1723 -0.6158 -0.3060
H -1.7901 0.9991 -0.6989
H 0.4316 1.8335 -1.2353
H 2.1054 0.3257 -1.9289
H 2.0670 -2.0564 -1.7069